# Tautomeric equilibria (computed, isolated molecules, 298.15 K, ±0.03 eV)

tautomer A	tautomer B	ΔH (A to B) (eV)	ΔG (A to B) (eV)
CC(C)(C)CN=C(O)CCc1ccccc1	CC(C)(C)CNC(=O)CCc1ccccc1	-0.571	-0.573
CC(C)(C)CNC(O)=CCc1ccccc1	CC(C)(C)CNC(=O)CCc1ccccc1	-1.159	-1.137
COC(=O)C1=NC2=CC(C(=O)O)C=CC2=N1	COC(=O)c1nc2ccc(C(=O)O)cc2[nH]1	-1.909	-1.877
COC(O)=C1N=c2ccc(C(=O)O)cc2=N1	COC(=O)c1nc2ccc(C(=O)O)cc2[nH]1	-1.208	-1.232
COC(=O)C1N=c2ccc(C(=O)O)cc2=N1	COC(=O)c1nc2ccc(C(=O)O)cc2[nH]1	-1.572	-1.557
COC(=O)c1nc2cc(C(=O)O)ccc2[nH]1	COC(=O)c1nc2ccc(C(=O)O)cc2[nH]1	0.009	0.013
C=C(O)CC#CCC1CC1	CC(=O)CC#CCC1CC1	-0.500	-0.515
CC(O)=CC#CCC1CC1	CC(=O)CC#CCC1CC1	-0.118	-0.145
OC(C=CCCl)=Cc1ccccc1	O=C(C=CCCl)Cc1ccccc1	-0.198	-0.210
O=C1Cc2ccc(-c3ccccc3)cc2O1	Oc1cc2ccc(-c3ccccc3)cc2o1	0.595	0.590
C=C(O)NC1CN(C2CC2)CCO1	CC(=O)NC1CN(C2CC2)CCO1	-1.051	-1.083
CC(O)=NC1CN(C2CC2)CCO1	CC(=O)NC1CN(C2CC2)CCO1	-0.447	-0.484
OC=C1CCCOC1	O=CC1CCCOC1	-0.361	-0.359
NC(O)=C(CO)N=C(O)c1ccccc1	NC(=O)C(CO)NC(=O)c1ccccc1	-1.393	-1.384
NC(O)=C(CO)NC(=O)c1ccccc1	NC(=O)C(CO)NC(=O)c1ccccc1	-1.058	-1.033
NC(=O)C(CO)N=C(O)c1ccccc1	NC(=O)C(CO)NC(=O)c1ccccc1	-0.481	-0.503
N=C(O)C(CO)NC(=O)c1ccccc1	NC(=O)C(CO)NC(=O)c1ccccc1	-0.481	-0.502